**Calculated enthalpies of isomers (gas phase, 298.15 K, ±1.2 kJ/mol)**

C7H8ClN

isomer,enthalpy above the lowest of these (kJ/mol)
Cc1ccc(Cl)c(N)c1,0
CCc1ccncc1Cl,34
CCc1cnccc1Cl,34
N#CC[C@@H]1[C@H]2[C@@H](CCl)[C@@H]12,265
CNc1cccc(Cl)c1,42
CC#C/C=C/C=N/CCl,281

C13H16BrNO3

isomer,enthalpy above the lowest of these (kJ/mol)
C=C(OC[C@@H]1N[C@@H]1CCO)c1cccc(Br)c1O,11
C=C(OC[C@@H]1N[C@H]1CCO)c1cccc(Br)c1O,0

C9H12F4O

isomer,enthalpy above the lowest of these (kJ/mol)
F[C@@H]1CC[C@@H]2OCC[C@H]2[C@H]1C(F)(F)F,12
F[C@@H]1CC[C@@H]2OCC[C@@H]2[C@@H]1C(F)(F)F,4
F[C@@H]1CC[C@@H]2OCC[C@H]2[C@@H]1C(F)(F)F,2
F[C@@H]1CC[C@@H]2OCC[C@@H]2[C@H]1C(F)(F)F,0

C14H21BrO

isomer,enthalpy above the lowest of these (kJ/mol)
C=C[C@@H]1CC[C@@]2(C)OC[C@H]3[C@@H](CC[C@@H]3Br)[C@@H]12,1
C=C[C@@H]1CC[C@@]2(C)OC[C@@H]3[C@@H](CC[C@@H]3Br)[C@H]12,27
C=C[C@@H]1CC[C@@]2(C)OC[C@H]3[C@H](CC[C@@H]3Br)[C@@H]12,0
C=C[C@@H]1CC[C@@]2(C)OC[C@H]3[C@@H](CC[C@H]3Br)[C@H]12,25

C14H17N5O2S

isomer,enthalpy above the lowest of these (kJ/mol)
O=S(=O)(N[C@@H]1CC[C@H]1NCc1ccccc1)c1ncncn1,0
O=S(=O)(N[C@@H]1CC[C@@H]1NCc1ccccc1)c1ncncn1,12

C13H24N2OS

isomer,enthalpy above the lowest of these (kJ/mol)
C1CCC(O[C@@H]2CN[C@@H]3SCNC[C@H]3C2)CC1,25
C1CCC(O[C@@H]2CN[C@@H]3SCNC[C@@H]3C2)CC1,35
C1CCC(O[C@@H]2CN[C@H]3SCNC[C@H]3C2)CC1,0
C1CCC(O[C@@H]2CN[C@H]3SCNC[C@@H]3C2)CC1,24